## Vibrations, calculated (gas phase, harmonic)

### NC[C@H]1C[C@H](Cl)OC1=O, C5H8ClNO2

Frequencies (harmonic, cm-1): 77, 98, 116, 204, 238, 291, 351, 389, 498, 526, 611, 675, 737, 776, 797, 869, 915, 979, 984, 997, 1071, 1098, 1132, 1164, 1184, 1221, 1276, 1297, 1330, 1355, 1370, 1391, 1424, 1492, 1506, 1664, 1861, 3024, 3060, 3075, 3089, 3156, 3167, 3514, 3602
Zero-point energy: 85.3 kcal/mol
Entropy at 298.15 K (vibrations below 60 cm^-1 counted as 60): 386.5 J/(mol K)
Rotational constants (GHz): 2.698, 0.928, 0.800

### NC[C@H]1C[C@H](N)C(=O)O1, C5H10N2O2

Frequencies (harmonic, cm-1): 74, 99, 147, 224, 249, 263, 288, 342, 412, 528, 536, 610, 708, 774, 812, 843, 879, 896, 938, 990, 1025, 1036, 1098, 1130, 1141, 1195, 1201, 1209, 1245, 1297, 1327, 1366, 1384, 1405, 1415, 1430, 1494, 1504, 1652, 1662, 1844, 3011, 3025, 3075, 3084, 3091, 3136, 3497, 3512, 3589, 3597
Zero-point energy: 101.9 kcal/mol
Entropy at 298.15 K (vibrations below 60 cm^-1 counted as 60): 385.5 J/(mol K)
Rotational constants (GHz): 2.638, 1.324, 1.134

### NC[C@H]1C[C@@H](N)C(=O)O1, C5H10N2O2

Frequencies (harmonic, cm-1): 70, 88, 171, 239, 247, 264, 294, 312, 389, 518, 566, 613, 647, 737, 803, 864, 887, 923, 942, 984, 1021, 1036, 1068, 1132, 1176, 1190, 1197, 1224, 1256, 1316, 1327, 1340, 1373, 1420, 1426, 1434, 1503, 1506, 1657, 1668, 1846, 3010, 3034, 3050, 3070, 3081, 3139, 3494, 3517, 3576, 3605
Zero-point energy: 101.9 kcal/mol
Entropy at 298.15 K (vibrations below 60 cm^-1 counted as 60): 386.8 J/(mol K)
Rotational constants (GHz): 2.730, 1.228, 1.041

### O=C(O)[C@H]1C[C@H](C(F)(F)F)OC1=O, C6H5F3O4

Frequencies (harmonic, cm-1): 55, 67, 75, 100, 173, 238, 256, 272, 339, 388, 439, 473, 537, 566, 595, 622, 652, 691, 750, 754, 801, 824, 854, 983, 1006, 1016, 1072, 1116, 1171, 1204, 1214, 1236, 1241, 1280, 1307, 1316, 1340, 1381, 1429, 1438, 1509, 1824, 1850, 3063, 3104, 3132, 3163, 3579
Zero-point energy: 75.0 kcal/mol
Entropy at 298.15 K (vibrations below 60 cm^-1 counted as 60): 438.7 J/(mol K)
Rotational constants (GHz): 1.643, 0.513, 0.440

### O=C(O)[C@H]1C[C@H](Cc2ccccc2)OC1=O, C12H12O4

Frequencies (harmonic, cm-1): 41, 43, 57, 66, 104, 129, 150, 212, 264, 299, 360, 408, 417, 451, 491, 502, 546, 601, 612, 628, 649, 681, 716, 743, 750, 766, 835, 850, 866, 879, 924, 937, 973, 992, 1010, 1018, 1026, 1049, 1052, 1073, 1091, 1110, 1162, 1174, 1188, 1201, 1208, 1224, 1235, 1267, 1299, 1323, 1336, 1350, 1365, 1386, 1406, 1426, 1481, 1489, 1502, 1534, 1631, 1654, 1814, 1848, 3047, 3081, 3092, 3097, 3099, 3140, 3168, 3182, 3190, 3200, 3210, 3765
Zero-point energy: 140.3 kcal/mol
Entropy at 298.15 K (vibrations below 60 cm^-1 counted as 60): 489.2 J/(mol K)
Rotational constants (GHz): 0.804, 0.430, 0.382